**Computed effects of one substituent (isolated molecules, 298.15 K, ±3 kJ/mol)**

Bond dissociation enthalpy:

substituent: molecule, product, bond dissociation enthalpy (kJ/mol)
- carboxy: O=C(O)BCCc1ccccc1, O=C(O)[B]CCc1ccccc1 + [H], 427.0
- ethyl: CCBCCc1ccccc1, CC[B]CCc1ccccc1 + [H], 434.7
- 2-thienyl: B(CCc1ccccc1)c1cccs1, [B](CCc1ccccc1)c1cccs1 + [H], 436.0
- dimethylamino: CN(C)BCCc1ccccc1, CN(C)[B]CCc1ccccc1 + [H], 439.9
- trifluoromethoxy: FC(F)(F)OBCCc1ccccc1, FC(F)(F)O[B]CCc1ccccc1 + [H], 445.9

substituent: molecule, product, bond dissociation enthalpy (kJ/mol)
- 2-thienyl: OC(O)(Cc1cccs1)c1ccncc1, OC(O)([CH]c1cccs1)c1ccncc1 + [H], 369.3
- phenyl: OC(O)(Cc1ccccc1)c1ccncc1, OC(O)([CH]c1ccccc1)c1ccncc1 + [H], 383.4
- chloro: OC(O)(CCl)c1ccncc1, OC(O)([CH]Cl)c1ccncc1 + [H], 418.5
- benzyl: OC(O)(CCc1ccccc1)c1ccncc1, OC(O)([CH]Cc1ccccc1)c1ccncc1 + [H], 420.7
- H: CC(O)(O)c1ccncc1, [CH2]C(O)(O)c1ccncc1 + [H], 432.5

Proton affinity:

substituent: molecule, product, proton affinity (kJ/mol)
- nitro: CC(C)(C)C(NC(=O)c1ccccc1)[N+](=O)[O-], CC(C)(C)C(NC(=[OH+])c1ccccc1)[N+](=O)[O-], 879.0
- trifluoromethyl: CC(C)(C)C(NC(=O)c1ccccc1)C(F)(F)F, CC(C)(C)C(NC(=[OH+])c1ccccc1)C(F)(F)F, 897.1
- formyl: CC(C)(C)C(C=O)NC(=O)c1ccccc1, CC(C)(C)C(C=O)NC(=[OH+])c1ccccc1, 912.8
- methyl: CC(NC(=O)c1ccccc1)C(C)(C)C, CC(NC(=[OH+])c1ccccc1)C(C)(C)C, 928.5
- methoxycarbonyl: COC(=O)C(NC(=O)c1ccccc1)C(C)(C)C, COC(=O)C(NC(=[OH+])c1ccccc1)C(C)(C)C, 934.7